**Tautomers (computed, gas phase, 298.15 K, ±0.7 to 1.7 kJ/mol)**

| tautomer A | tautomer B | ΔH (A to B) (kJ/mol) | ΔG (A to B) (kJ/mol) | B at equilibrium (%) |
| --- | --- | --- | --- | --- |
| N=C(O)c1nc(F)co1 | NC(=O)c1nc(F)co1 | -53 | -55 | >99 |
| C=COC(C=C)=CO | C=COC(C=C)C=O | -6 | -6 | 91 |
| OC=C1CCCC(F)N1 | O=CC1CCCC(F)N1 | -23 | -22 | >99 |
| CN(C)C=C(S)B(O)O | CN(C)CC(=S)B(O)O | 20 | 27 | <1 |
| ON=c1nccc[nH]1 | ONc1ncccn1 | -33 | -32 | >99 |
| N#CC1C=CN=CC1=S | N#Cc1ccncc1S | -143 | -142 | >99 |
| OC=CCc1ccco1 | O=CCCc1ccco1 | -40 | -41 | >99 |
| CC1(CN=O)CCOC1 | CC1(C=NO)CCOC1 | -63 | -62 | >99 |
| OC1=CC(F)OC1O | O=C1OC(F)CC1O | -83 | -83 | >99 |
| OC1=C(O)OC(F)C1 | O=C1OC(F)CC1O | -108 | -106 | >99 |
| O=C1CC(F)OC1O | O=C1OC(F)CC1O | -53 | -52 | >99 |
| COC(O)=CC(C)CS | COC(=O)CC(C)CS | -107 | -105 | >99 |
| C=CO (vinyl alcohol) | CC=O (acetaldehyde) | -41 | -43 | >99 |